**Calculated effects of one substituent (isolated molecules, 298.15 K, from a machine-learned potential, ±0.02 eV)**

Bond dissociation enthalpy:

substituent	molecule	product	bond dissociation enthalpy (eV)
acetyl	CC(=O)CNC(=O)CS(C)(=O)=O	CC(=O)C[N]C(=O)CS(C)(=O)=O + [H]	4.911
carbamoyl	CS(=O)(=O)CC(=O)NCC(N)=O	CS(=O)(=O)CC(=O)[N]CC(N)=O + [H]	4.800
bromo	CS(=O)(=O)CC(=O)NCBr	CS(=O)(=O)CC(=O)[N]CBr + [H]	4.937
aminomethyl	CS(=O)(=O)CC(=O)NCCN	CS(=O)(=O)CC(=O)[N]CCN + [H]	4.818
acetoxy	CC(=O)OCNC(=O)CS(C)(=O)=O	CC(=O)OC[N]C(=O)CS(C)(=O)=O + [H]	4.873
formyl	CS(=O)(=O)CC(=O)NCC=O	CS(=O)(=O)CC(=O)[N]CC=O + [H]	4.921
acetamido	CC(=O)NCNC(=O)CS(C)(=O)=O	CC(=O)NC[N]C(=O)CS(C)(=O)=O + [H]	4.798
trifluoromethyl	CS(=O)(=O)CC(=O)NCC(F)(F)F	CS(=O)(=O)CC(=O)[N]CC(F)(F)F + [H]	4.825
isopropyl	CC(C)CNC(=O)CS(C)(=O)=O	CC(C)C[N]C(=O)CS(C)(=O)=O + [H]	4.831
H	CNC(=O)CS(C)(=O)=O	C[N]C(=O)CS(C)(=O)=O + [H]	4.723
benzyl	CS(=O)(=O)CC(=O)NCCc1ccccc1	CS(=O)(=O)CC(=O)[N]CCc1ccccc1 + [H]	4.799
cyclopropyl	CS(=O)(=O)CC(=O)NCC1CC1	CS(=O)(=O)CC(=O)[N]CC1CC1 + [H]	4.802
dimethylamino	CN(C)CNC(=O)CS(C)(=O)=O	CN(C)C[N]C(=O)CS(C)(=O)=O + [H]	4.717
methyl	CCNC(=O)CS(C)(=O)=O	CC[N]C(=O)CS(C)(=O)=O + [H]	4.732
chloro	CS(=O)(=O)CC(=O)NCCl	CS(=O)(=O)CC(=O)[N]CCl + [H]	4.826
cyano	CS(=O)(=O)CC(=O)NCC#N	CS(=O)(=O)CC(=O)[N]CC#N + [H]	4.825
mercapto	CS(=O)(=O)CC(=O)NCS	CS(=O)(=O)CC(=O)[N]CS + [H]	4.715
hydroxy	CS(=O)(=O)CC(=O)NCO	CS(=O)(=O)CC(=O)[N]CO + [H]	4.838
methylthio	CSCNC(=O)CS(C)(=O)=O	CSC[N]C(=O)CS(C)(=O)=O + [H]	4.735
amino	CS(=O)(=O)CC(=O)NCN	CS(=O)(=O)CC(=O)[N]CN + [H]	4.779

substituent	molecule	product	bond dissociation enthalpy (eV)
methoxy	COCCc1cccc(S)c1	COCCc1c[c]cc(S)c1 + [H]	4.881
fluoro	FCCc1cccc(S)c1	FCCc1c[c]cc(S)c1 + [H]	4.886
chloro	Sc1cccc(CCCl)c1	Sc1c[c]cc(CCCl)c1 + [H]	4.886
cyano	N#CCCc1cccc(S)c1	N#CCCc1c[c]cc(S)c1 + [H]	4.890
carbamoyl	NC(=O)CCc1cccc(S)c1	NC(=O)CCc1c[c]cc(S)c1 + [H]	4.879
ethynyl	C#CCCc1cccc(S)c1	C#CCCc1c[c]cc(S)c1 + [H]	4.881
hydroxymethyl	OCCCc1cccc(S)c1	OCCCc1c[c]cc(S)c1 + [H]	4.872
bromo	Sc1cccc(CCBr)c1	Sc1c[c]cc(CCBr)c1 + [H]	4.886
trifluoromethyl	FC(F)(F)CCc1cccc(S)c1	FC(F)(F)CCc1c[c]cc(S)c1 + [H]	4.886
nitro	O=[N+]([O-])CCc1cccc(S)c1	O=[N+]([O-])CCc1c[c]cc(S)c1 + [H]	4.893
hydroxy	OCCc1cccc(S)c1	OCCc1c[c]cc(S)c1 + [H]	4.885
acetoxy	CC(=O)OCCc1cccc(S)c1	CC(=O)OCCc1c[c]cc(S)c1 + [H]	4.887
vinyl	C=CCCc1cccc(S)c1	C=CCCc1c[c]cc(S)c1 + [H]	4.876
methoxycarbonyl	COC(=O)CCc1cccc(S)c1	COC(=O)CCc1c[c]cc(S)c1 + [H]	4.882
benzyl	Sc1cccc(CCCc2ccccc2)c1	Sc1c[c]cc(CCCc2ccccc2)c1 + [H]	4.876
carboxy	O=C(O)CCc1cccc(S)c1	O=C(O)CCc1c[c]cc(S)c1 + [H]	4.883
tert-butyl	CC(C)(C)CCc1cccc(S)c1	CC(C)(C)CCc1c[c]cc(S)c1 + [H]	4.874
ethyl	CCCCc1cccc(S)c1	CCCCc1c[c]cc(S)c1 + [H]	4.875
methyl	CCCc1cccc(S)c1	CCCc1c[c]cc(S)c1 + [H]	4.876
phenyl	Sc1cccc(CCc2ccccc2)c1	Sc1c[c]cc(CCc2ccccc2)c1 + [H]	4.880

Proton affinity:

substituent	molecule	product	proton affinity (eV)
methylthio	COCOC(=O)CSC	COCOC(=[OH+])CSC	8.703
cyclopropyl	COCOC(=O)CC1CC1	COCOC(=[OH+])CC1CC1	8.961
methoxy	COCOC(=O)COC	COCOC(=[OH+])COC	8.977
isopropyl	COCOC(=O)CC(C)C	COCOC(=[OH+])CC(C)C	8.909
methyl	CCC(=O)OCOC	CCC(=[OH+])OCOC	8.788
formyl	COCOC(=O)CC=O	COCOC(=[OH+])CC=O	8.919
ethynyl	C#CCC(=O)OCOC	C#CCC(=[OH+])OCOC	8.794
hydroxymethyl	COCOC(=O)CCO	COCOC(=[OH+])CCO	9.070
phenyl	COCOC(=O)Cc1ccccc1	COCOC(=[OH+])Cc1ccccc1	8.962
methylsulfonyl	COCOC(=O)CS(C)(=O)=O	COCOC(=[OH+])CS(C)(=O)=O	8.707
oxiranyl	COCOC(=O)CC1CO1	COCOC(=[OH+])CC1CO1	9.095
methylperoxy	COCOC(=O)COOC	COCOC(=[OH+])COOC	8.949
H	COCOC(C)=O	COCOC(C)=[OH+]	8.681
ethyl	CCCC(=O)OCOC	CCCC(=[OH+])OCOC	8.755
trifluoromethyl	COCOC(=O)CC(F)(F)F	COCOC(=[OH+])CC(F)(F)F	8.398
vinyl	C=CCC(=O)OCOC	C=CCC(=[OH+])OCOC	8.849
chloro	COCOC(=O)CCl	COCOC(=[OH+])CCl	8.586
tert-butyl	COCOC(=O)CC(C)(C)C	COCOC(=[OH+])CC(C)(C)C	8.912
bromo	COCOC(=O)CBr	COCOC(=[OH+])CBr	8.589
methoxycarbonyl	COCOC(=O)CC(=O)OC	COCOC(=[OH+])CC(=O)OC	9.156